Computed reaction energies (isolated molecules, 298.15 K, ±0.03 eV)

reaction,type,heat of reaction (eV),ΔG (eV)
C(=Nc1ccccc1)C1CCCCCNC1 + O[N+](=O)[O-] = O=[N+]([O-])c1cccc(N=CC2CCCCCNC2)c1 + O,nitration of the aromatic ring with nitric acid,-1.267,-1.187
C(=Nc1ccccc1)C1CCCCCNC1 + ClCl = ClC1CCCCC(C=Nc2ccccc2)CN1 + Cl,chlorination of a saturated carbon,-1.606,-1.578
CC(C)C1CC(C(F)(F)F)C(=O)O1 + ClCl = CC(C)C1OC(=O)C(C(F)(F)F)C1Cl + Cl,chlorination of a saturated carbon,-1.132,-1.089
CC(C)C1CC(C(F)(F)F)C(=O)O1 + C = CC1CC(C(C)C)OC1=O + FC(F)F,exchange of groups with methane,0.186,0.105
C#CCCCC(=O)O + C = C#CCCC + CC(=O)O,exchange of groups with methane,0.137,0.021
C#CCCCC(=O)O + CO = C#CCCCC(=O)OC + O,esterification with methanol,-0.210,-0.153
O=C(O)C1CCCC(C(=O)O)O1 + ClCl = O=C(O)C1CC(Cl)CC(C(=O)O)O1 + Cl,chlorination of a saturated carbon,-1.320,-1.288
O=C(O)C1CCCC(C(=O)O)O1 + C = CC1CCCC(C(=O)O)O1 + O=CO,exchange of groups with methane,0.173,0.094